Distorted molecules, computed forces (nN, ±0.014) and positions (pm). Atoms in the order of the SMILES, hydrogens last

C=C(CN)CO/C=C/Br:

Energy above the relaxed shape: 37 zJ

19
forces, positions
C -0.054 0.000 0.088 -110.9 144.4 166.2
C -0.213 -0.420 -0.301 -56.9 40.5 102.5
C -0.004 -1.427 -0.193 -45.7 -95.4 165.4
N -2.932 9.349 -1.754 -121.7 -199.7 90.1
C 0.005 -0.014 0.015 -6.9 53.1 -37.9
O 0.004 -0.005 0.004 132.4 22.1 -37.5
C -0.010 0.016 0.046 193.1 22.9 -158.0
C -0.032 0.012 -0.054 136.4 50.7 -275.4
Br -0.002 0.002 0.003 240.0 46.3 -432.6
H -0.008 -0.006 -0.031 -149.7 134.2 266.7
H 0.051 -0.003 0.005 -117.8 241.8 119.7
H 0.120 0.139 0.096 58.6 -127.0 162.3
H -0.003 0.010 -0.051 -75.4 -88.4 270.5
H 1.421 -6.589 2.468 -102.6 -286.6 117.4
H 1.642 -1.042 -0.322 -222.4 -177.4 102.7
H -0.017 -0.016 -0.005 -58.5 -18.0 -102.8
H 0.000 0.017 -0.021 -21.7 154.5 -75.5
H 0.016 -0.015 0.006 298.0 -1.8 -150.0
H 0.018 -0.007 0.002 33.1 76.2 -291.2

Bond to hydrogen, length, relaxed length, force on H away from its neighbour:
C1–H10 108.2 108.2 -0.025
C1–H11 108.2 108.2 -0.008
C3–H12 109.0 109.0 0.072
C3–H13 109.4 109.4 -0.048
N4–H14 93.1 101.1 7.168
N4–H15 103.9 101.2 -1.854
C5–H16 109.2 109.2 0.021
C5–H17 109.2 109.2 0.023
C7–H18 108.1 108.1 0.019
C8–H19 107.6 107.6 -0.019

C[S@@](=O)[C@@H]1C[C@@H]1c1cccs1:

Energy above the relaxed shape: 54 zJ

21
forces, positions
C -1.092 1.324 1.029 150.5 111.6 -196.2
S 1.132 0.530 0.236 32.9 -27.0 -194.6
O -0.316 -0.578 -1.169 62.4 -103.2 -316.9
C -0.816 0.101 1.918 112.2 -117.9 -65.6
C -1.793 -1.244 -2.170 30.8 -221.5 8.4
C -1.241 2.103 -0.046 68.2 -99.1 80.4
C 1.453 -0.534 0.184 -36.2 5.3 114.9
C 1.357 -1.114 0.132 -172.4 -4.9 112.0
C -5.549 -1.837 -1.101 -235.2 114.1 155.1
C 2.657 1.308 0.985 -152.2 213.5 182.7
S -1.242 -0.888 -0.847 14.4 163.8 171.9
H 0.776 -0.892 1.051 114.6 178.9 -277.9
H 0.514 -0.771 -1.815 138.6 164.2 -96.5
H -0.966 0.222 0.109 253.4 75.4 -213.7
H 0.987 -0.108 -0.404 215.3 -138.6 -82.0
H -0.248 0.674 0.206 78.6 -317.5 28.2
H 1.471 0.003 0.953 -73.5 -229.7 -30.5
H 0.613 -0.108 0.346 146.6 -106.3 152.8
H -0.165 0.687 0.074 -220.0 -99.0 85.2
H 2.642 0.263 0.014 -348.4 120.5 159.1
H -0.177 0.858 0.311 -175.6 311.5 216.0

Bond to hydrogen, length, relaxed length, force on H away from its neighbour:
C1–H12 111.8 108.6 -1.555
C1–H13 113.4 108.8 -2.008
C1–H14 110.5 108.9 -0.990
C4–H15 106.4 108.3 1.039
C5–H16 109.1 108.0 -0.665
C5–H17 111.6 108.2 -1.707
C6–H18 107.0 108.1 0.691
C8–H19 108.8 107.9 -0.540
C9–H20 113.5 107.9 -2.621
C10–H21 106.1 107.6 0.929

CC(C)(C)[C@@H]1CC[C@@H](N)C1:

Energy above the relaxed shape: 620 zJ

29
forces, positions
C 2.451 6.212 -0.135 51.5 225.3 -67.7
C -6.876 1.076 2.667 54.5 122.9 42.7
C 1.377 0.724 -1.902 -16.0 189.4 174.0
C 2.174 -7.227 -2.285 191.3 87.2 78.3
C -1.393 5.451 -5.854 -49.5 7.7 9.2
C 3.833 -0.869 1.952 -62.7 -106.6 100.7
C 1.877 1.329 7.118 -17.5 -231.3 19.7
C 0.321 -8.377 -9.187 -51.9 -188.9 -111.6
N 1.033 12.968 -7.479 -194.7 -210.5 -129.0
C 6.579 0.884 7.218 -13.1 -51.5 -139.4
H -2.153 -3.816 -1.974 113.1 324.2 -22.5
H -1.823 0.169 2.359 109.5 199.9 -164.0
H 1.866 -1.745 0.080 -50.1 272.6 -88.7
H -0.161 1.204 -1.905 -20.9 119.9 263.2
H -1.009 -0.793 0.327 48.1 277.4 198.4
H 1.420 -0.729 1.342 -116.2 226.3 137.8
H -1.180 1.502 2.290 245.9 39.7 -13.6
H 0.935 2.039 0.845 252.4 164.3 114.2
H 0.239 1.504 -0.654 190.3 1.9 152.1
H 5.113 -1.311 0.980 -163.9 56.7 -8.1
H -2.525 -1.178 1.409 -163.3 -107.1 126.7
H -1.179 -0.046 -0.776 2.5 -95.7 190.9
H 0.765 0.091 0.123 90.3 -235.6 26.7
H -0.692 0.252 -2.364 -49.7 -320.7 77.6
H -2.956 1.651 1.695 18.4 -257.3 -185.7
H -2.291 -9.761 0.147 -221.7 -297.4 -130.4
H 0.599 -2.195 6.199 -216.1 -172.4 -238.0
H -5.487 0.466 -0.544 113.2 -53.6 -141.7
H -0.857 0.523 -1.691 -53.4 3.5 -219.3

Bond to hydrogen, length, relaxed length, force on H away from its neighbour:
C1–H11 125.0 109.1 -4.795
C1–H12 115.3 109.1 -2.926
C1–H13 114.0 109.2 -2.401
C3–H14 113.2 109.0 -2.234
C3–H15 111.6 109.1 -1.134
C3–H16 112.7 109.1 -1.931
C4–H17 117.0 109.0 -2.960
C4–H18 104.7 109.1 2.336
C4–H19 112.8 109.0 -1.567
C5–H20 125.6 109.3 -5.301
C6–H21 103.9 108.8 2.803
C6–H22 111.8 108.9 -1.318
C7–H23 108.1 109.3 0.767
C7–H24 111.3 109.0 -1.232
C8–H25 122.9 109.5 -3.631
N9–H26 91.0 101.3 9.998
N9–H27 117.4 101.1 -6.575
C10–H28 126.3 109.1 -5.483
C10–H29 105.0 109.1 1.889